Enthalpies of isomers, calculated (gas phase, 298.15 K):

**C10H14N6O2 (±0.8 kcal/mol)**

isomer: ΔH relative to the lowest isomer listed (kcal/mol)
- CC(C)N(C(=O)c1cc[nH]c1)[C@@H](O)n1cnnn1: 23.8
- N#C[C@H]1CC[C@H](OC(=O)n2nnc(CN)n2)CC1: 23.2
- C[C@@H]1CC[C@@H](N(O)C(=O)Nc2nnc[nH]2)[C@H]1C#N: 23.9
- O=C(Nc1ncncn1)[C@@H]1NC[C@H]2COCN[C@H]21: 0.0

**C11H19NO (±0.6 kcal/mol)**

- CC(C)(C)[C@@H]1CC(=O)N(C2CC2)C1: 9.9
- C=CN1CC[C@@H](C(C)(C)C)CC1=O: 0.0
- CN(C)[C@@H]1CCC(=O)[C@@H](C2CC2)C1: 31.4
- CC(C)(C)CC(=O)/N=C/C1CCC1: 24.2
- C=C[C@@H]1CCN(C(C)(C)C)C(=O)C1: 6.1
- CC(C)[C@@H]1CCN(C2CC2)C(=O)C1: 12.4
- CN(C)[C@@H]1C[C@H](C2CC2)CCC1=O: 32.4
- CC(C)(C)[C@@H]1NC(=O)[C@H]1C1CCC1: 18.8
- CC(C)(C)N1C[C@@H](C2CC2)CC1=O: 8.4
- CC(C)N1CC[C@@H](C2CC2)CC1=O: 9.5
- CC#CC/N=C(\CC(C)(C)C)OC: 50.2
- C=C/C=C(\C(=O)C(C)(C)C)N(C)C: 34.9

**C4H4N2O2 (±0.18 kcal/mol)**

- N#C/C=C/C[N+](=O)[O-]: 0.6
- N#C/C=C\C[N+](=O)[O-]: 0.0

**C12H11F3 (±0.2 kcal/mol)**

- FC(F)(F)c1ccc(/C=C/C2CC2)cc1: 0.0
- FC(F)(F)c1ccc(/C=C\C2CC2)cc1: 0.4